## Reaction energies (computed, isolated molecules, 298.15 K, ±0.6 kcal/mol)

{"reaction": "CCOC(=O)CC(=O)O + methylamine (CN) -> CCOC(=O)CC(=O)NC + water (O)", "type": "condensation of the acid with methylamine", "heat_of_reaction_kcal_per_mol": -9.4, "gibbs_energy_of_reaction_kcal_per_mol": -9.0}
{"reaction": "CCOC(=O)CC(=O)O + methane (C) -> propionic acid (CCC(=O)O) + CCOC=O", "type": "exchange of groups with methane", "heat_of_reaction_kcal_per_mol": 6.3, "gibbs_energy_of_reaction_kcal_per_mol": 3.5}
{"reaction": "NC(=O)C1CCC(CO)C1 + methane (C) -> CC1CCC(CO)C1 + formamide (NC=O)", "type": "exchange of groups with methane", "heat_of_reaction_kcal_per_mol": 11.3, "gibbs_energy_of_reaction_kcal_per_mol": 7.9}
{"reaction": "NC(=O)C1CCC(CO)C1 -> C=C1CCC(C(N)=O)C1 + water (O)", "type": "loss of water", "heat_of_reaction_kcal_per_mol": 9.1, "gibbs_energy_of_reaction_kcal_per_mol": -3.7}